Calculated positions (Å), a relaxed molecule. Atoms in the order of the SMILES, hydrogens last

COC(CO)(Cc1ccc(Cl)cc1)OC

| atom | x (Å) | y (Å) | z (Å) |
| --- | --- | --- | --- |
| C1 | -1.216 | -3.008 | 0.820 |
| O2 | -0.238 | -2.140 | 1.370 |
| C3 | 0.119 | -1.027 | 0.570 |
| C4 | 1.106 | -0.264 | 1.446 |
| O5 | 0.490 | 0.190 | 2.634 |
| C6 | -1.106 | -0.186 | 0.199 |
| C7 | -0.763 | 1.133 | -0.436 |
| C8 | -0.471 | 1.222 | -1.797 |
| C9 | -0.141 | 2.439 | -2.381 |
| C10 | -0.102 | 3.579 | -1.590 |
| Cl11 | 0.312 | 5.101 | -2.310 |
| C12 | -0.389 | 3.521 | -0.235 |
| C13 | -0.718 | 2.295 | 0.333 |
| O14 | 0.683 | -1.432 | -0.650 |
| C15 | 1.864 | -2.217 | -0.563 |
| H16 | -0.982 | -3.253 | -0.216 |
| H17 | -2.213 | -2.571 | 0.875 |
| H18 | -1.193 | -3.912 | 1.421 |
| H19 | 1.953 | -0.913 | 1.672 |
| H20 | 1.462 | 0.614 | 0.911 |
| H21 | 0.130 | -0.590 | 3.065 |
| H22 | -1.679 | -0.019 | 1.111 |
| H23 | -1.714 | -0.776 | -0.486 |
| H24 | -0.493 | 0.327 | -2.403 |
| H25 | 0.084 | 2.508 | -3.435 |
| H26 | -0.355 | 4.419 | 0.364 |
| H27 | -0.927 | 2.238 | 1.393 |
| H28 | 1.987 | -2.688 | -1.534 |
| H29 | 1.770 | -2.986 | 0.204 |
| H30 | 2.741 | -1.602 | -0.356 |

Bonds of each atom but hydrogen, with their lengths:
C1: O2 1.419, H16 1.090, H17 1.090, H18 1.086
O2: C1 1.419, C3 1.416
C3: O2 1.416, C4 1.524, C6 1.532, O14 1.404
C4: C3 1.524, O5 1.413, H19 1.091, H20 1.088
O5: C4 1.413, H21 0.961
C6: C3 1.532, C7 1.504, H22 1.090, H23 1.089
C7: C6 1.504, C8 1.395, C13 1.394
C8: C7 1.395, C9 1.390, H24 1.081
C9: C8 1.390, C10 1.388, H25 1.080
C10: C9 1.388, Cl11 1.734, C12 1.386
Cl11: C10 1.734
C12: C10 1.386, C13 1.391, H26 1.080
C13: C7 1.394, C12 1.391, H27 1.082
O14: C3 1.404, C15 1.421
C15: O14 1.421, H28 1.086, H29 1.090, H30 1.091

Angles: C1–O2–C3 116°, O2–C3–C4 103°, O2–C3–C6 112°, O2–C3–O14 111°, C4–C3–C6 112°, C4–C3–O14 113°, C6–C3–O14 106°, C3–C4–O5 111°, C3–C6–C7 114°, C6–C7–C8 121°, C6–C7–C13 120°, C8–C7–C13 119°, C7–C8–C9 121°, C8–C9–C10 119°, C9–C10–Cl11 119°, C9–C10–C12 121°, Cl11–C10–C12 119°, C10–C12–C13 119°, C7–C13–C12 121°, C3–O14–C15 116°